Conformers, computed (gas phase, atoms numbered as in the SMILES, hydrogens last, ±0.1 kcal/mol):

**O=C(Oc1ccno1)[C@@H]1CS[C@@H]2COCC[C@H]2C1**

conformer,shape,relative energy (kcal/mol)
1,O1-C2-O3-C4 -3°; C2-O3-C4-C5 -3°; O1-C2-C9-C10 135°; C2 on C9 axial; C13 on C12 equatorial; C16 on C17 equatorial; S11 on C12 equatorial; C18 on C17 equatorial,0.00
2,O1-C2-O3-C4 1°; C2-O3-C4-C5 0°; O1-C2-C9-C10 -33°; C2 on C9 axial; C13 on C12 equatorial; C16 on C17 equatorial; S11 on C12 equatorial; C18 on C17 equatorial,0.81
3,O1-C2-O3-C4 2°; C2-O3-C4-C5 4°; O1-C2-C9-C10 12°,4.73
4,O1-C2-O3-C4 -1°; C2-O3-C4-C5 -1°; O1-C2-C9-C10 -137°,5.50
5,O1-C2-O3-C4 -2°; C2-O3-C4-C5 1°; O1-C2-C9-C10 -112°,5.73

**O=C(Oc1ccno1)[C@@H]1CS[C@H]2COCC[C@@H]2C1**

conformer,shape,relative energy (kcal/mol)
1,O1-C2-O3-C4 0°; C2-O3-C4-C5 0°; O1-C2-C9-C10 -122°; C2 on C9 equatorial; C13 on C12 equatorial; C16 on C17 equatorial; S11 on C12 equatorial; C18 on C17 equatorial,0.00
2,O1-C2-O3-C4 1°; C2-O3-C4-C5 -102°; O1-C2-C9-C10 109°; C2 on C9 equatorial; C13 on C12 equatorial; C16 on C17 equatorial; S11 on C12 equatorial; C18 on C17 equatorial,0.86
3,O1-C2-O3-C4 -3°; C2-O3-C4-C5 104°; O1-C2-C9-C10 51°; C2 on C9 equatorial; C13 on C12 equatorial; C16 on C17 equatorial; S11 on C12 equatorial; C18 on C17 equatorial,1.28
4,O1-C2-O3-C4 -5°; C2-O3-C4-C5 -1°; O1-C2-C9-C10 122°,2.81